Conformers of CC(=O)OC(=O)CC(=O)C#N, calculated (gas phase, atoms numbered as in the SMILES, hydrogens last, from a machine-learned potential, ±0.4 kJ/mol)

conformer: shape | energy above the lowest (kJ/mol)
1: C1-C2-O4-C5 -170°; C2-O4-C5-O6 -167°; O4-C5-C7-C8 53°; C5-C7-C8-O9 11° | 0.00
2: C1-C2-O4-C5 43°; C2-O4-C5-O6 16°; O4-C5-C7-C8 78°; C5-C7-C8-O9 3° | 2.53
3: C1-C2-O4-C5 40°; C2-O4-C5-O6 7°; O4-C5-C7-C8 169°; C5-C7-C8-O9 116° | 5.90
4: C1-C2-O4-C5 171°; C2-O4-C5-O6 156°; O4-C5-C7-C8 -163°; C5-C7-C8-O9 107° | 6.39
5: C1-C2-O4-C5 173°; C2-O4-C5-O6 161°; O4-C5-C7-C8 -166°; C5-C7-C8-O9 109° | 6.41